## Computed geometry (gas phase, Å, at the energy minimum)

### CC[C@H](C)c1cc(B(O)O)cc(COc2ncn[nH]2)n1, C12H17BN4O3

Rotational constants (GHz): 0.419, 0.219, 0.162

37
C12H17BN4O3
H 1.90 -1.96 0.76
H -1.92 1.38 -1.86
H -0.69 2.66 -1.63
C -1.54 3.36 0.60
O -2.07 2.38 -0.12
O 4.09 -0.61 1.10
H -1.60 -2.50 1.90
C -1.84 -2.81 0.89
C 1.82 0.14 0.31
O 3.77 1.71 0.97
N -2.23 3.88 1.62
C -1.23 1.84 -1.16
H 0.16 -3.46 0.42
H 1.30 2.16 -0.30
H 0.38 5.58 1.65
C 0.99 1.13 -0.21
H 0.00 -3.78 -3.30
H -3.14 3.62 1.96
C -0.94 -3.29 -1.41
H 1.04 -4.04 -1.90
H 4.95 -0.32 1.41
H 3.13 2.39 0.78
H -1.68 -2.61 -1.84
H 0.73 -2.41 -2.48
C 1.30 -1.15 0.38
H -2.26 -3.81 0.93
C -0.00 -1.41 -0.06
C -0.60 -2.80 -0.01
H -1.41 -4.27 -1.32
H -2.59 -2.13 0.49
C 0.28 -3.39 -2.33
C -0.42 4.89 1.46
N -0.38 3.96 0.46
B 3.28 0.44 0.81
N -0.79 -0.44 -0.55
N -1.51 4.89 2.20
C -0.29 0.80 -0.62

### CC[C@H](C)c1cc(NC(C)=O)c(NO)c([C@H](O)C(C)=O)c1, C15H22N2O4

Rotational constants (GHz): 0.332, 0.229, 0.157

43
C15H22N2O4
O -3.38 3.76 0.59
C -0.12 1.59 -0.07
C -0.07 -3.40 0.51
C 4.58 1.86 0.77
H 0.34 -4.14 -2.18
H 0.40 -5.37 -0.29
H 2.32 2.39 -0.20
C 3.40 0.92 0.73
H -3.62 2.32 2.67
H -1.42 -2.86 -1.05
C -2.99 2.62 0.67
H 4.79 2.10 1.81
H -3.38 1.28 -0.91
C 0.51 -3.09 -1.94
H 0.59 3.17 0.96
H 1.56 -2.96 -1.69
C -1.41 -0.34 -0.69
H -2.78 3.68 -1.28
H -3.33 0.81 1.76
H 0.96 -3.19 0.80
H 4.42 2.78 0.21
C 1.04 0.80 -0.02
O 0.43 3.70 -0.90
H -0.36 3.76 -1.45
C 0.94 -0.57 -0.24
C -2.53 1.92 -0.62
H -1.31 -5.13 0.09
C -1.33 1.03 -0.45
C -0.29 -4.90 0.42
H -0.70 -2.99 1.31
N -0.11 2.98 0.24
H -0.14 -5.38 1.39
C -0.38 -2.64 -0.78
H -1.97 1.78 2.32
N 2.26 1.46 0.19
H 0.30 -2.50 -2.83
H 5.44 1.34 0.36
C -0.28 -1.15 -0.56
O 3.45 -0.21 1.18
H 1.84 -1.18 -0.17
H -2.36 -0.78 -0.98
O -2.31 2.90 -1.61
C -2.99 1.83 1.94

### CC[C@H](C)c1cc(OC)cc2c1[C@H]([Si](C)(C)C)CC[C@H]2C(C)=O, C20H32O2Si

Rotational constants (GHz): 0.256, 0.216, 0.159

55
C20H32O2Si
H -1.15 0.93 -2.06
H 1.13 2.92 -2.00
H 1.12 0.52 3.34
H 2.04 -1.62 -0.94
H 0.21 -3.26 0.86
C 1.09 -2.11 -0.71
C 0.36 2.26 -3.91
C 3.66 -0.99 1.29
C -1.78 -3.54 -1.49
C 1.11 -2.67 0.70
C 0.14 0.05 0.11
H 1.87 2.48 4.21
H 0.78 3.76 4.79
H 0.02 -0.69 -1.89
H 3.33 -0.11 0.74
H -1.46 -3.50 -2.53
H -3.38 -2.25 1.12
H -1.12 3.89 -1.39
C -0.14 2.36 0.79
O 2.89 -1.58 3.46
H -4.02 -1.27 -1.55
H -0.18 1.40 -4.33
H -2.44 2.81 -0.96
H 4.59 -0.79 1.80
H 1.29 2.37 -4.46
H -2.78 -3.97 -1.47
Si -1.78 -1.84 -0.71
H -1.11 -4.23 -0.97
C 0.84 2.83 4.24
H 1.94 -3.37 0.82
H -2.24 -0.97 1.56
C -1.61 2.95 -1.65
H -0.42 3.39 0.58
H -1.75 -2.66 1.67
C 0.65 -0.22 1.39
H 3.82 -1.79 0.56
H -0.24 3.15 -4.08
H -2.79 -0.66 -2.66
C 0.33 2.07 2.07
C 0.62 2.04 -2.42
C 2.61 -1.41 2.29
H 1.31 1.20 -2.29
C -0.64 1.77 -1.60
O 0.36 3.11 2.94
C -0.04 -1.08 -0.87
H 0.63 -1.93 2.67
C -3.04 -0.79 -1.61
H 0.97 -2.92 -1.42
H 0.22 2.08 4.74
C -2.33 -1.94 1.08
C 1.18 -1.59 1.79
H -3.13 0.20 -1.16
C 0.73 0.78 2.36
C -0.24 1.38 -0.19
H -2.02 3.07 -2.65

### CC[C@H](C)c1cc(OC)cc2c1[C@@H]([Si](C)(C)C)CC[C@@H]2C(C)=O, C20H32O2Si

Rotational constants (GHz): 0.264, 0.218, 0.151

55
C20H32O2Si
H -0.63 -2.15 -2.77
H 3.31 2.53 0.75
H -1.34 2.75 1.05
H -2.74 0.32 -0.17
C 0.19 -0.16 -2.89
H 0.86 0.34 1.87
H -0.67 2.69 2.68
H -3.89 0.52 1.16
H 2.05 -4.61 -1.04
O 0.22 -0.02 -4.24
H 0.23 -1.75 3.03
C 1.32 2.05 -0.01
H 2.97 0.80 0.67
C -0.73 -2.64 -0.20
H 0.04 3.48 -0.98
H 2.47 4.58 0.52
H 0.87 2.11 0.98
H 1.33 -2.03 1.69
C -2.97 0.01 0.85
C 0.69 0.89 -0.76
H 1.68 3.49 -1.59
H -1.15 0.13 4.43
H -1.29 -1.33 -4.78
C -0.70 -2.68 1.34
C -0.25 -1.12 -5.00
H 0.83 4.53 1.16
C 0.08 -0.29 1.43
H -2.42 2.73 2.44
H 1.21 5.53 -0.24
C -1.48 2.33 2.04
C 1.09 3.41 -0.68
O -0.40 -4.59 -1.54
H -3.18 -1.06 0.82
H 1.06 1.76 -2.69
H 2.04 -2.87 -0.62
H -1.75 -2.84 -0.54
C 0.19 -0.24 -0.07
H -0.51 -3.70 1.67
H -2.87 0.33 4.11
H -1.69 -2.43 1.71
C -1.95 -0.14 3.74
C -0.26 -1.33 -0.82
H 1.68 -4.07 0.62
C 0.31 -1.72 1.94
H -2.09 -1.22 3.79
H -0.14 -0.82 -6.04
H 3.30 1.70 -0.81
C -0.27 -1.29 -2.23
C 1.42 4.58 0.24
Si -1.58 0.46 2.01
C 0.10 -3.77 -0.80
C 0.68 0.91 -2.15
C 1.57 -3.84 -0.44
C 2.82 1.76 0.17
H 0.35 -2.01 -4.81

### CC[C@H](C)c1ccc(C#C[C@@H]2C[C@@H]2C(N)=O)c(OC)c1, C17H21NO2

Rotational constants (GHz): 0.744, 0.146, 0.137

41
C17H21NO2
C 1.50 -1.48 -1.24
H -4.02 0.67 2.91
H -2.88 2.52 5.11
C -2.82 2.06 4.14
C 2.28 -1.92 -2.46
H 1.96 -3.02 -4.30
C -1.75 1.14 -1.57
C -2.62 3.09 3.08
H -2.10 1.75 1.58
C -1.36 0.19 3.08
C -3.67 0.84 3.92
H 3.04 -2.63 -2.12
H 0.62 -1.96 -3.87
H 3.52 0.35 -1.34
H -2.22 3.40 1.15
C -2.19 0.66 4.15
C 4.01 -0.07 -2.22
H -1.90 0.33 5.13
H 2.68 -2.62 0.14
H 4.76 -0.77 -1.87
C 1.37 -2.64 -3.46
H -2.60 1.78 -1.40
C 1.85 -1.94 0.03
O -1.34 0.68 -0.30
C 0.43 -0.59 -1.37
H 3.51 -1.13 -4.02
H 2.26 -0.03 -3.48
C -0.69 -0.21 2.16
C 1.14 -1.52 1.15
C 3.00 -0.75 -3.13
N -2.47 2.67 1.79
H 1.41 -1.88 2.13
H -4.34 0.55 4.71
O -2.67 4.27 3.37
C -0.28 -0.18 -0.26
H 0.16 -0.23 -2.35
C 0.07 -0.64 1.03
H 0.85 -3.48 -3.00
H 4.52 0.74 -2.73
H -2.04 0.31 -2.21
H -0.95 1.71 -2.06